Computed conformers (isolated molecules, atoms numbered as in the SMILES, hydrogens last, machine-learned potential, ±0.1 kcal/mol)

CO[C@]12CC[C@@H](C(C)(C)C(F)F)[C@H]1OCNC2

conformer: shape, energy above the lowest (kcal/mol)
1: C1-O2-C3-C4 -59°; C5-C6-C7-C8 -71°; C6-C7-C10-F11 -68°, 0.00
2: C1-O2-C3-C4 -66°; C5-C6-C7-C8 -70°; C6-C7-C10-F11 173°; O2 on C3 equatorial; C4 on C3 axial; C6 on C13 equatorial, 0.91
3: C1-O2-C3-C4 65°; C5-C6-C7-C8 43°; C6-C7-C10-F11 -61°, 1.02
4: C1-O2-C3-C4 -62°; C5-C6-C7-C8 58°; C6-C7-C10-F11 -70°, 2.11
5: C1-O2-C3-C4 -54°; C5-C6-C7-C8 -68°; C6-C7-C10-F11 172°, 2.11

CO[C@]12CC[C@@H](C(C)(C)C(F)F)[C@@H]1OCNC2

1: C1-O2-C3-C4 -76°; C5-C6-C7-C8 71°; C6-C7-C10-F11 65°; O2 on C3 axial; C4 on C3 equatorial; C6 on C13 equatorial, 0.00
2: C1-O2-C3-C4 -76°; C5-C6-C7-C8 -167°; C6-C7-C10-F11 -174°; O2 on C3 axial; C4 on C3 equatorial; C6 on C13 equatorial, 0.88
3: C1-O2-C3-C4 57°; C5-C6-C7-C8 72°; C6-C7-C10-F11 63°; O2 on C3 axial; C4 on C3 equatorial; C6 on C13 equatorial, 2.52
4: C1-O2-C3-C4 56°; C5-C6-C7-C8 -169°; C6-C7-C10-F11 -47°; O2 on C3 axial; C4 on C3 equatorial; C6 on C13 equatorial, 3.77
5: C1-O2-C3-C4 -73°; C5-C6-C7-C8 56°; C6-C7-C10-F11 -71°; O2 on C3 axial; C4 on C3 equatorial; C6 on C13 equatorial, 3.82

CO[C@]12CC[C@H](C(F)F)CN[C@H](C(C)C)[C@H]1CN[C@H](C)S2

1: C1-O2-C3-C4 -51°; C5-C6-C7-F8 -62°; N11-C12-C13-C14 65°; hydrogen bond N18-H···O2 2.22 Å, 0.00
2: C1-O2-C3-C4 -52°; C5-C6-C7-F8 -62°; N11-C12-C13-C14 69°; O2 on C3 axial; C4 on C3 equatorial; C12 on C16 axial; C20 on C19 axial, 0.79
3: C1-O2-C3-C4 -51°; C5-C6-C7-F8 55°; N11-C12-C13-C14 65°; hydrogen bond N18-H···O2 2.24 Å, 0.99
4: C1-O2-C3-C4 -64°; C5-C6-C7-F8 -54°; N11-C12-C13-C14 -70°; hydrogen bond N11-H···O2 2.04 Å, 1.23
5: C1-O2-C3-C4 -63°; C5-C6-C7-F8 -180°; N11-C12-C13-C14 -70°; hydrogen bond N11-H···O2 2.05 Å, 1.64

CO[C@]12CC[C@H](C(F)F)CN[C@H](C(C)C)[C@@H]1CN[C@H](C)S2

1: C1-O2-C3-C4 -50°; C5-C6-C7-F8 56°; N11-C12-C13-C14 91°, 0.00
2: C1-O2-C3-C4 -59°; C5-C6-C7-F8 -177°; N11-C12-C13-C14 55°, 1.37
3: C1-O2-C3-C4 -53°; C5-C6-C7-F8 178°; N11-C12-C13-C14 177°, 2.81
4: C1-O2-C3-C4 -59°; C5-C6-C7-F8 -177°; N11-C12-C13-C14 -55°, 4.06
5: C1-O2-C3-C4 -59°; C5-C6-C7-F8 65°; N11-C12-C13-C14 178°; O2 on C3 axial; C4 on C3 equatorial; C12 on C16 equatorial; C20 on C19 axial, 6.54

CO[C@]12CC[C@H](C(F)F)CN[C@@H](C(C)C)[C@@H]1CN[C@@H](C)S2

1: C1-O2-C3-C4 -51°; C5-C6-C7-F8 175°; N11-C12-C13-C14 69°, 0.00
2: C1-O2-C3-C4 -53°; C5-C6-C7-F8 53°; N11-C12-C13-C14 -157°; O2 on C3 axial; C4 on C3 equatorial; C12 on C16 equatorial; C20 on C19 equatorial, 1.19
3: C1-O2-C3-C4 -53°; C5-C6-C7-F8 -72°; N11-C12-C13-C14 79°; O2 on C3 axial; C4 on C3 equatorial; C12 on C16 equatorial; C20 on C19 equatorial, 2.45
4: C1-O2-C3-C4 -53°; C5-C6-C7-F8 171°; N11-C12-C13-C14 56°; O2 on C3 axial; C4 on C3 equatorial; C12 on C16 equatorial; C20 on C19 equatorial, 2.81
5: C1-O2-C3-C4 -54°; C5-C6-C7-F8 53°; N11-C12-C13-C14 56°; O2 on C3 axial; C4 on C3 equatorial; C12 on C16 equatorial; C20 on C19 equatorial, 3.13

CO[C@]12CC[C@H](CC(F)(F)F)[C@H]1[C@H](S)CS2

1: C1-O2-C3-C4 -61°; C5-C6-C7-C8 64°; C6-C7-C8-F9 47°; C12-C13-S14-H29 -60°, 0.00
2: C1-O2-C3-C4 -62°; C5-C6-C7-C8 164°; C6-C7-C8-F9 -179°; C12-C13-S14-H29 -51°, 0.13
3: C1-O2-C3-C4 -65°; C5-C6-C7-C8 67°; C6-C7-C8-F9 -65°; C12-C13-S14-H29 171°, 0.75
4: C1-O2-C3-C4 -62°; C5-C6-C7-C8 172°; C6-C7-C8-F9 65°; C12-C13-S14-H29 -48°, 1.71
5: C1-O2-C3-C4 177°; C5-C6-C7-C8 175°; C6-C7-C8-F9 -53°; C12-C13-S14-H29 -74°, 2.02